A distorted molecule: calculated forces (kcal/mol/Å, ±0.2) and positions (Å); atoms in the order of the SMILES, hydrogens last

CC(=O)Oc1ccc(F)cc1:

Energy above the relaxed shape: 5.9 kcal/mol

atom Fx Fy Fz x y z
C1 -38.8 19.0 4.3 -2.050 1.921 -1.981
C2 -0.9 -11.3 -1.5 -1.480 0.786 -1.244
O3 -4.3 -12.7 0.9 -1.907 -0.329 -1.231
O4 39.2 -11.3 25.2 -0.390 1.180 -0.576
C5 -29.3 2.3 19.3 0.336 0.184 0.158
C6 -9.9 32.3 -36.1 -0.108 -0.157 1.467
C7 -6.2 -4.2 28.2 0.576 -1.090 2.191
C8 -13.6 23.5 -40.9 1.685 -1.705 1.658
F9 22.0 -23.4 15.5 2.295 -2.607 2.377
C10 -14.4 14.4 21.5 2.107 -1.412 0.358
C11 -12.8 -11.4 24.9 1.434 -0.437 -0.395
H12 10.9 0.8 -14.6 -1.333 2.369 -2.633
H13 17.6 8.7 7.6 -2.967 1.589 -2.513
H14 -2.1 -11.8 -7.2 -2.289 2.732 -1.264
H15 9.6 -6.8 -3.9 -0.989 0.355 1.870
H16 2.8 -0.3 -9.2 0.263 -1.331 3.210
H17 18.4 -13.3 -12.4 2.985 -1.870 0.003
H18 11.9 5.6 -21.6 1.679 -0.236 -1.398